Electron affinities of radicals, calculated (isolated molecules, 298.15 K, from a machine-learned potential, ±0.03 eV):

radical	anion	electron affinity (eV)
[O]CCCN(c1cccnc1)C12CCSC1CCSC2	[O-]CCCN(c1cccnc1)C12CCSC1CCSC2	2.311
[O]CN(CCO)c1cnsn1	[O-]CN(CCO)c1cnsn1	3.256